Computed conformers (gas phase, atoms numbered as in the SMILES, hydrogens last, ±0.4 kJ/mol):

N#Cc1cc(O)c(N)nn1

conformer: shape | relative energy (kJ/mol)
1: C4-C5-O6-H12 0°; C5-C7-N8-H13 167° | 0.0
2: C4-C5-O6-H12 161°; C5-C7-N8-H13 176° | 5.7

14
N#Cc1cc(O)c(N)nn1 conformer 1, 0.0 kJ/mol
N -1.3602 -3.9690 0.2161
C -0.8964 -2.9120 0.3003
C -0.3575 -1.5792 0.3366
C -0.6847 -0.6731 -0.6874
C -0.1405 0.5744 -0.5954
O -0.3313 1.5943 -1.4645
C 0.6974 0.8423 0.5124
N 1.3069 2.0530 0.6229
N 0.9495 -0.0668 1.4484
N 0.4263 -1.2866 1.3648
H -1.3368 -0.9655 -1.4985
H -0.9146 1.3146 -2.1749
H 1.7183 2.2538 1.5171
H 0.9236 2.8198 0.1023

14
N#Cc1cc(O)c(N)nn1 conformer 2, 5.7 kJ/mol
N -3.0431 -1.8746 -2.3381
C -2.1379 -1.3797 -1.8144
C -1.0495 -0.7590 -1.1046
C -1.2159 -0.4086 0.2412
C -0.1381 0.1733 0.8527
O -0.1659 0.5151 2.1556
C 1.0062 0.3999 0.0631
N 2.1261 0.9745 0.6615
N 1.0976 0.0171 -1.2004
N 0.0706 -0.5801 -1.7992
H -2.1313 -0.6145 0.7742
H 0.7445 0.6248 2.4560
H 2.8909 1.0217 0.0027
H 1.9457 1.8903 1.0496

CC[C@H]([C@H]1CCC[C@H]2CCN[C@H]2O1)[C@](C)(N)NO

1: C1-C2-C3-C4 -90°; C2-C3-C4-C5 35°; C2-C3-C14-C15 55°; C3-C14-N16-H42 177°; C3-C14-N17-O18 55°; hydrogen bond O18-H···O13 1.83 Å | 0.0
2: C1-C2-C3-C4 82°; C2-C3-C4-C5 169°; C2-C3-C14-C15 87°; C3-C14-N16-H42 -169°; C3-C14-N17-O18 169° | 21.2
3: C1-C2-C3-C4 57°; C2-C3-C4-C5 56°; C2-C3-C14-C15 -22°; C3-C14-N16-H42 -58°; C3-C14-N17-O18 -50°; hydrogen bond N16-H···O13 2.23 Å; hydrogen bond N17-H···O13 2.25 Å | 21.4
4: C1-C2-C3-C4 -49°; C2-C3-C4-C5 178°; C2-C3-C14-C15 -152°; C3-C14-N16-H42 -157°; C3-C14-N17-O18 -53°; hydrogen bond N16-H···O13 2.30 Å | 24.1
5: C1-C2-C3-C4 72°; C2-C3-C4-C5 163°; C2-C3-C14-C15 91°; C3-C14-N16-H42 74°; C3-C14-N17-O18 172° | 25.3